Deprotonation enthalpies of CS(=O)(=O)Oc1ncccc1C(N)=O, computed (gas phase, 298.15 K, machine-learned potential, ±0.03 eV)

ion formed	atom	deprotonation enthalpy (eV)
CS(=O)(=O)Oc1ncccc1C([NH-])=O	N	15.021
[CH2-]S(=O)(=O)Oc1ncccc1C(N)=O	C	15.049